**Reaction energies, calculated (gas phase, 298.15 K, ±0.04 eV)**

| reaction | reaction enthalpy (eV) | Gibbs energy of reaction (eV) |
| --- | --- | --- |
| C=CC=C(C(=O)[Si](C)(C)C)c1ccccc1 + C -> C=CC=C(C)c1ccccc1 + C[Si](C)(C)C=O | 0.534 | 0.366 |
| C=CC=C(C(=O)[Si](C)(C)C)c1ccccc1 + Br -> C[Si](C)(C)C(=O)C(=CCCBr)c1ccccc1 | -0.540 | -0.071 |
| C=CC=C(C(=O)c1ccc(C)cc1)[N+](=O)[O-] + BrBr -> Cc1ccc(C(=O)C(=CC(Br)CBr)[N+](=O)[O-])cc1 | -1.035 | -0.520 |
| C=CC=C(C(=O)c1ccc(C)cc1)[N+](=O)[O-] + CN -> C=CC=C(C(=NC)c1ccc(C)cc1)[N+](=O)[O-] + O | -0.083 | -0.022 |
| C=CC=C(C(=O)c1ccccc1)[Si](C)(C)C + Br -> C=CC(Br)C(C(=O)c1ccccc1)[Si](C)(C)C | -0.529 | -0.027 |
| C=CC=C(C(=O)c1ccccc1)[Si](C)(C)C + C=C -> C[Si](C)(C)C1(C(=O)c2ccccc2)C=CCCC1 | -1.556 | -0.917 |
| C=CC=C(C(=O)c1ccco1)P(C)C + O -> C=CC=C(P(C)C)C(O)(O)c1ccco1 | 0.070 | 0.607 |
| C=CC=C(C(=O)c1ccco1)P(C)C + O -> CP(C)C(=CCCO)C(=O)c1ccco1 | -0.258 | 0.240 |
| C=CC=C(C(C)=O)C(=O)C1CC1 + NO -> C=CC=C(C(=O)C1CC1)C(C)=NO + O | -0.497 | -0.429 |
| C=CC=C(C(C)=O)C(=O)C1CC1 + C=CC=C -> CC(=O)C(=CC1CC=CCC1)C(=O)C1CC1 | -1.570 | -0.921 |
| C=CC=C(C(N)=O)C(=O)C(C)C + O -> C=CC=C(C(=O)O)C(=O)C(C)C + N | 0.155 | 0.148 |
| C=CC=C(C(N)=O)C(=O)C(C)C + [H][H] -> C=CC=C(C(N)=O)C(O)C(C)C | -0.619 | -0.239 |